Computed tautomers (isolated molecules, 298.15 K, machine-learned potential, ±1.7 kJ/mol):

tautomer A: tautomer B; ΔH (A to B) (kJ/mol); ΔG (A to B) (kJ/mol); B at equilibrium (%)
CC(=O)C=COC(F)(F)F: C=C(O)C=COC(F)(F)F; 42; 44; <1
CC(=O)C=CP(C)C: C=C(O)C=CP(C)C; 42; 45; <1